Calculated heats of reaction (isolated molecules, 298.15 K, machine-learned potential, ±0.03 eV)

{"reaction": "CS(=O)(=O)c1cnccc1C#N + ClCl = CS(=O)(=O)c1cncc(Cl)c1C#N + Cl", "delta_h_ev": -1.123, "delta_g_ev": -1.102}
{"reaction": "CS(=O)(=O)c1cnccc1C#N + ClCl = N#Cc1ccncc1S(=O)(=O)CCl + Cl", "delta_h_ev": -0.986, "delta_g_ev": -0.955}
{"reaction": "CS(=O)(=O)c1cnccc1C#N + O[N+](=O)[O-] = CS(=O)(=O)c1cnc([N+](=O)[O-])cc1C#N + O", "delta_h_ev": -1.055, "delta_g_ev": -0.996}
{"reaction": "CS(=O)(=O)c1cnccc1C#N + O[N+](=O)[O-] = CS(=O)(=O)c1cncc([N+](=O)[O-])c1C#N + O", "delta_h_ev": -0.848, "delta_g_ev": -0.783}
{"reaction": "CS(=O)(=O)c1cnccc1C(=O)O + ClCl = O=C(O)c1ccncc1S(=O)(=O)CCl + Cl", "delta_h_ev": -1.004, "delta_g_ev": -0.977}
{"reaction": "CS(=O)(=O)c1cnccc1C(=O)O + C = Cc1ccncc1S(C)(=O)=O + O=CO", "delta_h_ev": 0.166, "delta_g_ev": 0.062}
{"reaction": "CS(=O)(=O)c1cnccc1C(=O)O + ClCl = CS(=O)(=O)c1c(C(=O)O)ccnc1Cl + Cl", "delta_h_ev": -1.049, "delta_g_ev": -1.020}
{"reaction": "CS(=O)(=O)c1cnccc1C(=O)O + ClCl = CS(=O)(=O)c1cnc(Cl)cc1C(=O)O + Cl", "delta_h_ev": -1.289, "delta_g_ev": -1.267}
{"reaction": "CS(=O)(=O)c1cnccc1CN + O[N+](=O)[O-] = CS(=O)(=O)c1cncc([N+](=O)[O-])c1CN + O", "delta_h_ev": -1.085, "delta_g_ev": -1.007}
{"reaction": "CS(=O)(=O)c1cnccc1CN + ClCl = NCc1ccncc1S(=O)(=O)CCl + Cl", "delta_h_ev": -1.031, "delta_g_ev": -1.001}
{"reaction": "CS(=O)(=O)c1cnccc1CN + O[N+](=O)[O-] = CS(=O)(=O)c1cnc([N+](=O)[O-])cc1CN + O", "delta_h_ev": -1.156, "delta_g_ev": -1.095}
{"reaction": "CS(=O)(=O)c1cnccc1CN + ClCl = CS(=O)(=O)c1cnc(Cl)cc1CN + Cl", "delta_h_ev": -1.318, "delta_g_ev": -1.294}
{"reaction": "CS(=O)(=O)c1cnccc1CO + O[N+](=O)[O-] = CS(=O)(=O)c1c(CO)ccnc1[N+](=O)[O-] + O", "delta_h_ev": -0.941, "delta_g_ev": -0.864}
{"reaction": "CS(=O)(=O)c1cnccc1CO + C = CO + Cc1ccncc1S(C)(=O)=O", "delta_h_ev": 0.257, "delta_g_ev": 0.136}
{"reaction": "CS(=O)(=O)c1cnccc1CO + O[N+](=O)[O-] = CS(=O)(=O)c1cnc([N+](=O)[O-])cc1CO + O", "delta_h_ev": -1.150, "delta_g_ev": -1.086}
{"reaction": "CS(=O)(=O)c1cnccc1CO + ClCl = CS(=O)(=O)c1cnc(Cl)cc1CO + Cl", "delta_h_ev": -1.319, "delta_g_ev": -1.290}
{"reaction": "CS(=O)(=O)c1cnccc1Cc1ccccc1 + ClCl = CS(=O)(=O)c1cnccc1Cc1cccc(Cl)c1 + Cl", "delta_h_ev": -1.271, "delta_g_ev": -1.234}
{"reaction": "CS(=O)(=O)c1cnccc1Cc1ccccc1 + ClCl = CS(=O)(=O)c1cnccc1C(Cl)c1ccccc1 + Cl", "delta_h_ev": -1.158, "delta_g_ev": -1.125}
{"reaction": "CS(=O)(=O)c1cnccc1Cc1ccccc1 + ClCl = O=S(=O)(CCl)c1cnccc1Cc1ccccc1 + Cl", "delta_h_ev": -1.023, "delta_g_ev": -0.985}
{"reaction": "CS(=O)(=O)c1cnccc1Cc1ccccc1 + O[N+](=O)[O-] = CS(=O)(=O)c1cnccc1Cc1ccccc1[N+](=O)[O-] + O", "delta_h_ev": -1.201, "delta_g_ev": -1.127}
{"reaction": "CS(=O)(=O)c1cnccc1O + O[N+](=O)[O-] = CS(=O)(=O)c1cncc([N+](=O)[O-])c1O + O", "delta_h_ev": -1.021, "delta_g_ev": -0.958}
{"reaction": "CS(=O)(=O)c1cnccc1O + ClCl = O=S(=O)(CCl)c1cnccc1O + Cl", "delta_h_ev": -0.966, "delta_g_ev": -0.940}
{"reaction": "CS(=O)(=O)c1cnccc1O + ClCl = CS(=O)(=O)c1cnc(Cl)cc1O + Cl", "delta_h_ev": -1.302, "delta_g_ev": -1.281}
{"reaction": "CS(=O)(=O)c1cnccc1O + ClCl = CS(=O)(=O)c1c(O)ccnc1Cl + Cl", "delta_h_ev": -1.170, "delta_g_ev": -1.135}
{"reaction": "CS(=O)(=O)c1cnccc1S + ClCl = CS(=O)(=O)c1c(S)ccnc1Cl + Cl", "delta_h_ev": -0.989, "delta_g_ev": -0.963}
{"reaction": "CS(=O)(=O)c1cnccc1S + O[N+](=O)[O-] = CS(=O)(=O)c1cnc([N+](=O)[O-])cc1S + O", "delta_h_ev": -1.132, "delta_g_ev": -1.075}
{"reaction": "CS(=O)(=O)c1cnccc1S + ClCl = O=S(=O)(CCl)c1cnccc1S + Cl", "delta_h_ev": -0.979, "delta_g_ev": -0.954}
{"reaction": "CS(=O)(=O)c1cnccc1S + O[N+](=O)[O-] = CS(=O)(=O)c1cncc([N+](=O)[O-])c1S + O", "delta_h_ev": -1.003, "delta_g_ev": -0.929}
{"reaction": "CS(=O)(=O)c1cnccc1[N+](=O)[O-] + O[N+](=O)[O-] = CS(=O)(=O)c1cnc([N+](=O)[O-])cc1[N+](=O)[O-] + O", "delta_h_ev": -1.043, "delta_g_ev": -0.984}
{"reaction": "CS(=O)(=O)c1cnccc1[N+](=O)[O-] + O[N+](=O)[O-] = CS(=O)(=O)c1c([N+](=O)[O-])ccnc1[N+](=O)[O-] + O", "delta_h_ev": -0.866, "delta_g_ev": -0.788}
{"reaction": "CS(=O)(=O)c1cnccc1[N+](=O)[O-] + ClCl = CS(=O)(=O)c1c([N+](=O)[O-])ccnc1Cl + Cl", "delta_h_ev": -1.019, "delta_g_ev": -0.987}
{"reaction": "CS(=O)(=O)c1cnccc1[N+](=O)[O-] + 3 [H][H] = CS(=O)(=O)c1cnccc1N + 2 O", "delta_h_ev": -5.442, "delta_g_ev": -5.286}